Geometry and vibrations of O=C(Nc1cccnn1)c1csnc1[C@@H](O)[C@@]12CCCC[C@@H]1CC2, C17H20N4O2S (calculated, gas phase, Å, at the energy minimum):

44
O=C(Nc1cccnn1)c1csnc1[C@@H](O)[C@@]12CCCC[C@@H]1CC2 C17H20N4O2S
H -4.007 2.448 4.473
O -0.021 2.069 -1.047
H -5.163 0.449 3.485
C -0.116 -0.026 -2.202
N -2.140 0.754 0.039
S -0.572 -1.662 -3.956
O -3.218 -1.185 -0.484
C 1.706 0.455 -0.419
C -4.323 0.906 2.983
N -2.650 2.619 2.963
C 2.856 -0.479 -0.912
H 0.518 2.614 -0.467
H 2.915 -0.464 -2.002
N 0.414 -0.522 -3.310
C 0.550 -1.579 0.684
H 3.228 -1.974 0.595
H -0.509 -1.610 0.437
H 1.427 1.346 -2.316
C -1.763 -1.522 -2.776
C -3.857 0.416 1.786
C 1.050 -0.129 0.831
C -1.401 -0.571 -1.852
H -1.396 1.391 -0.249
H 2.833 2.326 -0.809
H 4.735 0.772 -0.868
C -3.685 2.016 3.536
N -2.185 2.153 1.809
H -2.669 -2.105 -2.754
H 0.901 -2.279 -1.341
C 1.345 -2.388 -0.349
H 1.819 -0.115 1.608
C -2.762 1.094 1.234
C 3.885 0.473 -0.260
C 0.777 0.982 -1.516
H 0.641 -2.059 1.660
C 2.793 -1.917 -0.407
H 1.292 -3.449 -0.102
C 2.777 1.531 -0.063
C -2.340 -0.364 -0.703
H -4.285 -0.432 1.281
H 2.697 1.979 0.927
H 3.390 -2.569 -1.046
H 4.255 0.078 0.685
H 0.256 0.526 1.195

Harmonic vibrations (cm^-1): 24, 35, 44, 61, 70, 79, 89, 112, 168, 173, 205, 208, 241, 251, 266, 270, 281, 300, 320, 346, 366, 373, 386, 394, 444, 453, 484, 503, 510, 546, 598, 610, 641, 656, 692, 706, 757, 762, 763, 764, 788, 806, 831, 844, 853, 858, 868, 872, 876, 891, 906, 910, 948, 955, 965, 975, 1012, 1018, 1027, 1034, 1054, 1060, 1070, 1089, 1096, 1108, 1128, 1134, 1154, 1176, 1182, 1183, 1205, 1209, 1225, 1244, 1268, 1272, 1274, 1283, 1286, 1297, 1329, 1337, 1348, 1356, 1359, 1377, 1379, 1390, 1398, 1408, 1413, 1449, 1479, 1483, 1492, 1499, 1501, 1508, 1518, 1535, 1593, 1625, 1643, 1722, 3017, 3028, 3036, 3042, 3045, 3047, 3060, 3064, 3074, 3082, 3088, 3099, 3107, 3125, 3196, 3212, 3252, 3253, 3341, 3806
Zero-point energy: 9.751 eV
Entropy at 298.15 K (vibrations below 60 cm^-1 counted as 60): 619.2 J/(mol K)
Rotational constants (GHz): 0.334, 0.179, 0.141